# Computed reaction energies (isolated molecules, 298.15 K, ±0.8 kcal/mol)

| reaction | type | heat of reaction (kcal/mol) |
| --- | --- | --- |
| CC(c1ccccc1)c1ccnc(OC2CCCC2)n1 + chlorine (ClCl) = ClCC(c1ccccc1)c1ccnc(OC2CCCC2)n1 + hydrogen chloride (Cl) | chlorination of a saturated carbon | -28.5 |
| CC(=O)NC(C)CCl + methane (C) = CC(=O)NC(C)C + chloromethane (CCl) | exchange of groups with methane | 5.2 |
| CNC(O)Cc1cc2nn[nH]c2cn1 + chlorine (ClCl) = CNC(O)(Cl)Cc1cc2nn[nH]c2cn1 + hydrogen chloride (Cl) | chlorination of a saturated carbon | -37.8 |
| NCc1cnc(Cc2ccccc2)cn1 + nitric acid (O[N+](=O)[O-]) = NCc1cnc(Cc2ccccc2[N+](=O)[O-])cn1 + water (O) | nitration of the aromatic ring with nitric acid | -28.0 |
| c1ncc2ccsc2n1 + nitric acid (O[N+](=O)[O-]) = O=[N+]([O-])c1csc2ncncc12 + water (O) | nitration of the aromatic ring with nitric acid | -26.9 |
| N#CCC(N)C[N+](=O)[O-] + methane (C) = hydrogen cyanide (C#N) + CCC(N)C[N+](=O)[O-] | exchange of groups with methane | 8.9 |